## Calculated bond dissociation enthalpies of NC(N)C(=O)OCS (gas phase, 298.15 K, some bonds left out, from a machine-learned potential, ±0.02 eV)

| bond | radicals formed | bond dissociation enthalpy (eV) |
| --- | --- | --- |
| C-N | [NH2] + N[CH]C(=O)OCS | 2.996 |
| C-H | N[C](N)C(=O)OCS + [H] | 3.235 |
| C-S | [CH2]OC(=O)C(N)N + [SH] | 3.256 |
| C-C | N[CH]N + O=[C]OCS | 3.743 |
| S-H | NC(N)C(=O)OC[S] + [H] | 3.807 |
| C-H | NC(N)C(=O)O[CH]S + [H] | 4.238 |
| C-O | NC(N)[C]=O + [O]CS | 4.292 |
| N-H | [NH]C(N)C(=O)OCS + [H] | 4.425 |